Calculated isomers of C8H12O4 (gas phase, 298.15 K, machine-learned potential, ±0.9 kJ/mol):

isomer,ΔH relative to the lowest isomer listed (kJ/mol)
CC(=O)C[C@H](O)/C=C\OC(C)=O,0
CC(=O)C[C@H](O)/C=C/OC(C)=O,4